Computed tautomers (gas phase, 298.15 K, ±0.4 to 0.9 kcal/mol):

tautomer A: tautomer B | ΔH (A to B) (kcal/mol) | ΔG (A to B) (kcal/mol)
- COC(=O)c1csc(S)n1: COC(=O)c1csc(=S)[nH]1 | -4.8 | -4.3
- NS(=O)(=O)c1n[nH]cc1COc1cc2ncnnc2cc1Cl: NS(=O)(=O)c1[nH]ncc1COc1cc2ncnnc2cc1Cl | -1.1 | -1.2
- COC(=O)CNCBr: COC(O)=CNCBr | 25.7 | 25.6
- Cc1ccc(CC(=O)N(C)COC(F)(F)F)cc1: Cc1ccc(C=C(O)N(C)COC(F)(F)F)cc1 | 18.6 | 19.3
- COC(=O)CC=CCNC(C)=O: COC(O)=CC=CCN=C(C)O | 35.0 | 35.7
- COC(=O)CC=CCNC(C)=O: COC(O)=CC=CCNC(C)=O | 21.2 | 20.8
- COC(=O)CC=CCNC(C)=O: C=C(O)NCC=CCC(=O)OC | 25.2 | 25.2
- COC(=O)CC=CCNC(C)=O: C=C(O)NCC=CC=C(O)OC | 47.7 | 48.0
- CN(C=CCl)CC(=O)O: CN(C=CCl)C=C(O)O | 21.4 | 21.3